# Isomers, calculated (gas phase, 298.15 K)

## C14H16ClN5O2S2 (±0.3 kcal/mol)

isomer: enthalpy above the lowest of these (kcal/mol)
CCO[C@]1(Cl)SCC[C@H](NC(=O)Nc2ccc3nncnc3c2)S1: 0.0
CCO[C@]1(Cl)SCC[C@@H](NC(=O)Nc2ccc3nncnc3c2)S1: 2.7

## C6H8N2O (±0.19 kcal/mol)

C#CC[C@H]1N[C@@H]1C(N)=O: 0.0
C#CC[C@H]1N[C@H]1C(N)=O: 1.5

## C9H7NO4 (±0.2 kcal/mol)

O=C[C@H]1C(=O)NC(=O)[C@@H]1c1ccco1: 0.0
O=C[C@H]1C(=O)NC(=O)[C@H]1c1ccco1: 2.9

## C7H14O3 (±0.2 kcal/mol)

COO[C@H]1CCC[C@@H]1CO: 0.0
COO[C@H]1CCC[C@H]1CO: 0.7

## C4H5ClN2 (±0.17 kcal/mol)

C/N=C(\C#N)CCl: 0.0
C/N=C(/C#N)CCl: 4.2

## C7H10O4 (±0.2 kcal/mol)

O=C(O)CC/C(O)=C/[C@H]1CO1: 0.0
O=C(O)CC/C(O)=C\[C@H]1CO1: 3.2

## C9H9ClO2 (±0.5 kcal/mol)

C[C@H](C(=O)O)c1ccc(Cl)cc1: 0.0
O=C(O)C[C@H](Cl)c1ccccc1: 0.4
CC(=O)COc1cccc(Cl)c1: 27.0
Clc1ccc([C@H]2COCO2)cc1: 33.8
C=C[C@H](Cl)O/C=C\c1ccco1: 65.1

## C6H5N3O (±0.5 kcal/mol)

C#Cc1c[nH]c(=O)nc1N: 0.0
N#CC/C=N/C(=O)CC#N: 5.6
N#C/C=N/C(=O)CCC#N: 8.4
[N-]=[N+]=N/C=C/c1ccco1: 44.7